**Geometry (calculated, isolated molecules, Å, at the energy minimum)**

21
C4H10N2O3S2
O -0.081 0.960 1.736
H -1.960 0.122 3.461
O 1.513 -2.059 -0.378
H 3.306 0.112 0.218
C -2.648 0.996 1.405
N 0.940 -0.195 -1.503
C 1.843 -0.983 -0.847
H -0.576 -1.570 -1.783
H 1.164 0.776 -1.645
C -0.456 -0.550 -1.432
N -1.017 -0.520 -0.082
H 3.476 0.257 -1.537
H 3.943 -1.249 -0.709
H -2.737 1.992 1.832
H -0.609 -1.235 0.510
C 3.235 -0.427 -0.727
O -0.993 1.933 -0.360
H -3.376 0.869 0.608
S -2.918 -0.295 2.625
S -1.032 0.935 0.668
H -1.018 0.130 -2.061

Structure: CC(=O)NCNS(=O)(=O)CS

19
C7H9F3
C -0.522 0.903 0.755
H -2.023 -1.319 0.709
C -1.050 -1.491 0.258
F -2.575 1.961 0.379
C 1.201 -0.553 -0.270
C 2.081 0.546 -0.778
H 0.170 1.734 0.736
H 1.721 1.561 -0.725
C -1.861 1.251 1.300
F -1.704 2.067 2.377
H 0.573 0.037 -2.315
H -1.185 -1.817 -0.774
H -2.472 0.409 1.612
H 1.700 -1.410 0.160
F -0.453 -2.542 0.945
C 1.403 -0.372 -1.756
C -0.146 -0.296 0.300
H 3.144 0.435 -0.633
H 1.998 -1.103 -2.280

Structure: FC/C(=C\C(F)F)C1CC1

23
C6H12N2O3
H 0.892 0.049 2.713
C 0.098 0.671 0.159
H -1.756 -1.362 0.499
N -0.515 0.747 -1.031
C 1.220 0.409 -2.803
O -0.717 -1.181 3.350
C 0.121 1.290 -2.224
H 0.543 2.270 -1.995
H 0.935 -2.435 2.871
H 0.880 -0.633 -2.787
H -0.668 1.419 -2.963
H -2.625 -0.575 1.620
C 0.036 -0.502 2.345
H -1.497 0.524 -1.028
O 1.282 0.941 0.341
H -0.505 -2.564 1.747
C 0.069 -1.957 2.435
H -1.124 1.169 1.793
O 2.459 0.558 -2.154
H 2.280 0.671 -1.209
C -0.794 0.240 1.318
H 1.376 0.692 -3.844
N -1.989 -0.440 0.846

Structure: N[C@H](C(=O)NCCO)[C@@H]1CO1

29
C12H14O3
H -1.388 1.780 0.913
H -1.094 -4.052 -1.360
C -2.353 1.356 0.634
H -0.561 -0.640 0.819
H 3.098 -0.865 1.045
O -2.477 0.259 -1.478
H 0.774 1.769 -0.941
H -2.105 -1.439 1.017
C 1.332 1.933 -0.038
C 2.356 -0.407 0.408
C 1.473 3.146 0.705
C -1.436 -1.003 0.271
C 2.082 0.994 0.613
C -1.432 -3.310 -0.649
O 0.846 -0.650 -1.375
C 2.295 2.860 1.745
H 1.961 -2.229 -0.612
C -0.124 -1.590 -1.843
H -0.694 -1.053 -2.595
H -2.967 2.117 0.160
C -2.129 0.212 -0.319
C 1.748 -1.171 -0.509
H 2.688 3.443 2.556
O 2.677 1.557 1.709
H -2.830 1.004 1.548
H -2.119 -3.636 0.120
H 0.376 -2.446 -2.302
C -1.029 -2.042 -0.730
H 1.032 4.103 0.488

Structure: C=C(CO/C=C\c1ccco1)CC(C)=O